Bond dissociation enthalpy by substituent, calculated (isolated molecules, 298.15 K, ±0.5 kcal/mol)

| substituent | molecule | product | bond dissociation enthalpy (kcal/mol) |
| --- | --- | --- | --- |
| bromo | O=C(O)c1cc(Br)no1 | O=C(O)c1[c]c(Br)no1 + [H] | 123.7 |
| formyl | O=Cc1cc(C(=O)O)on1 | O=Cc1[c]c(C(=O)O)on1 + [H] | 123.9 |
| acetoxy | CC(=O)Oc1cc(C(=O)O)on1 | CC(=O)Oc1[c]c(C(=O)O)on1 + [H] | 122.5 |
| phenyl | O=C(O)c1cc(-c2ccccc2)no1 | O=C(O)c1[c]c(-c2ccccc2)no1 + [H] | 121.8 |
| amino | Nc1cc(C(=O)O)on1 | Nc1[c]c(C(=O)O)on1 + [H] | 122.2 |
| acetamido | CC(=O)Nc1cc(C(=O)O)on1 | CC(=O)Nc1[c]c(C(=O)O)on1 + [H] | 123.0 |
| vinyl | C=Cc1cc(C(=O)O)on1 | C=Cc1[c]c(C(=O)O)on1 + [H] | 122.1 |
| hydroxymethyl | O=C(O)c1cc(CO)no1 | O=C(O)c1[c]c(CO)no1 + [H] | 122.6 |